Calculated electron affinities of radicals (gas phase, 298.15 K, ±0.019 eV):

radical: anion | electron affinity (eV)
- COCC(N)C[S]: COCC(N)C[S-] | 2.218